Torsional profiles, calculated (gas phase, the rest relaxed at each angle, atoms numbered as in the SMILES, hydrogens last, machine-learned potential, ±0.4 kJ/mol):

C[C@@H](Cl)C1CC1

C1-C2-C4-C5 angle (degrees)  torsional energy (kJ/mol)
0                            13
15                           19
30                           21
45                           16
60                           8
75                           2
90                           0
105                          3
120                          9
135                          15
150                          17
165                          14
180                          8
195                          4
210                          4
225                          8
240                          14
255                          20
270                          19
285                          14
300                          8
315                          6
330                          7
345                          9

O=Cc1cncs1

O1-C2-C3-C4 angle (degrees)  torsional energy (kJ/mol)
0                            7
15                           8
30                           12
45                           18
60                           26
75                           33
90                           36
105                          33
120                          24
135                          14
150                          7
165                          2
180                          0
195                          2
210                          7
225                          14
240                          24
255                          33
270                          36
285                          33
300                          26
315                          18
330                          12
345                          8

N#C[C@@H]1C[N@@]1CF

C4-N5-C6-F7 angle (degrees)  torsional energy (kJ/mol)
0                            12
15                           4
30                           0
45                           1
60                           8
75                           17
90                           24
105                          26
120                          22
135                          17
150                          15
165                          15
180                          19
195                          24
210                          27
225                          26
240                          22
255                          17
270                          15
285                          16
300                          20
315                          24
330                          26
345                          21